Calculated positions (Å) and forces (kcal/mol/Å, ±0.2), distorted molecules. Atoms in the order of the SMILES, hydrogens last

CC(C)(C)[C@H]1C=C[C@@H](N)C=C1

Energy above the relaxed shape: 134.7 kcal/mol

Positions:
C1 0.668 1.212 -2.314
C2 1.056 0.505 -0.968
C3 1.073 -0.959 -1.039
C4 2.372 1.094 -0.489
C5 0.081 0.949 0.128
C6 -1.509 0.616 -0.300
C7 -2.135 -0.236 0.472
C8 -1.870 -0.860 1.776
N9 -1.833 -2.295 1.801
C10 -0.548 -0.300 2.299
C11 0.229 0.425 1.555
H12 0.498 2.245 -2.137
H13 1.377 0.960 -2.878
H14 -0.339 0.670 -2.678
H15 1.317 -1.363 -0.089
H16 1.698 -1.366 -1.710
H17 0.119 -1.352 -1.372
H18 2.290 1.939 -0.370
H19 3.037 0.864 -1.239
H20 2.583 0.652 0.501
H21 0.058 2.163 0.112
H22 -1.796 0.983 -1.171
H23 -3.077 -0.444 0.271
H24 -2.669 -0.678 2.553
H25 -1.100 -2.691 0.972
H26 -2.622 -2.591 1.508
H27 -0.227 -0.572 3.138
H28 1.317 0.749 1.860

Forces:
C1 -167.9 -42.9 117.9
C2 -19.8 55.3 20.7
C3 -52.2 0.3 20.3
C4 1.2 -348.8 -13.3
C5 -120.4 44.9 -9.4
C6 138.0 -22.2 99.7
C7 11.4 10.4 19.5
C8 45.9 31.7 49.0
N9 216.7 2.1 -21.3
C10 -89.2 13.6 -134.8
C11 109.0 62.2 -52.2
H12 0.2 20.7 -5.1
H13 127.9 -30.1 -121.0
H14 50.7 33.6 11.3
H15 2.2 -12.0 22.3
H16 64.8 -24.3 -57.2
H17 -11.9 0.5 7.8
H18 -32.2 357.9 43.5
H19 52.4 -11.3 -26.6
H20 14.2 -1.9 -18.2
H21 9.2 -59.9 8.9
H22 -40.1 33.7 -81.8
H23 -104.4 -21.8 -40.8
H24 10.8 12.6 -22.9
H25 -54.1 35.0 67.2
H26 -162.7 -66.2 -54.6
H27 53.4 -52.7 161.2
H28 -53.1 -20.0 10.2

Bond to hydrogen, length, relaxed length, force on H away from its neighbour:
C1–H12 1.062 1.092 19.3
C1–H13 0.940 1.091 177.1
C1–H14 1.200 1.089 -61.1
C3–H15 1.061 1.090 25.0
C3–H16 1.003 1.092 88.5
C3–H17 1.084 1.091 7.9
C4–H18 0.857 1.091 361.9
C4–H19 1.028 1.091 55.8
C4–H20 1.105 1.088 -12.8
C5–H21 1.214 1.098 -60.2
C6–H22 0.988 1.083 96.3
C7–H23 0.985 1.085 112.7
C8–H24 1.129 1.095 -21.4
N9–H25 1.175 1.013 -92.9
N9–H26 0.892 1.013 183.8
C10–H27 0.939 1.082 177.6
C11–H28 1.175 1.083 -52.0

O=C(O)[C@@H]1N[C@@H]1Br

Energy above the relaxed shape: 103.4 kcal/mol

Positions:
O1 1.609 0.034 1.009
C2 0.785 0.769 0.228
O3 0.961 2.004 -0.107
C4 -0.827 0.249 -0.076
N5 -1.018 -1.317 0.733
C6 -0.780 -0.859 -0.631
Br7 0.733 -1.623 -1.582
H8 1.816 2.196 0.159
H9 -1.431 1.035 0.199
H10 0.035 -1.406 1.286
H11 -1.607 -1.075 -1.116

Forces:
O1 -91.0 98.1 -105.7
C2 2.6 -125.7 126.9
O3 -48.0 -6.2 -29.2
C4 156.0 207.0 184.9
N5 85.0 47.7 27.7
C6 32.8 -255.5 -91.1
Br7 -3.6 6.1 -7.0
H8 69.8 25.4 19.9
H9 -44.8 25.3 -6.7
H10 -77.2 16.9 -49.0
H11 -81.5 -39.1 -70.5

Bond to hydrogen, length, relaxed length, force on H away from its neighbour:
O3–H8 0.916 0.965 76.3
C4–H9 1.029 1.080 43.8
N5–H10 1.193 1.019 -92.1
C6–H11 0.983 1.078 112.0